## Bond dissociation enthalpies, computed (isolated molecules, 298.15 K, ±0.02 eV)

### CSCC(=O)C=CCN

bond: radicals formed; bond dissociation enthalpy (eV)
C-S: C[S] + [CH2]C(=O)C=CCN; 2.932
C-N: [CH2]C=CC(=O)CSC + amino radical, [NH2]; 2.957
C-H: CSCC(=O)C=C[CH]N + hydrogen atom, [H]; 3.128
C-S: methyl radical, [CH3] + NCC=CC(=O)C[S]; 3.257
C-C: [CH2]SC + NCC=C[C]=O; 3.302
C-H: CS[CH]C(=O)C=CCN + hydrogen atom, [H]; 3.721
C-H: [CH2]SCC(=O)C=CCN + hydrogen atom, [H]; 4.102
C-C: [CH]=CC(=O)CSC + [CH2]N; 4.105
C-C: CSC[C]=O + [CH]=CCN; 4.244
N-H: CSCC(=O)C=CC[NH] + hydrogen atom, [H]; 4.352
C-H: CSCC(=O)C=[C]CN + hydrogen atom, [H]; 4.683
C-H: CSCC(=O)[C]=CCN + hydrogen atom, [H]; 4.720

### CSCC(=O)C=CCO

C-H: CSCC(=O)C=C[CH]O + hydrogen atom, [H]; 2.931
C-S: C[S] + [CH2]C(=O)C=CCO; 2.946
C-S: methyl radical, [CH3] + O=C(C=CCO)C[S]; 3.263
C-O: [CH2]C=CC(=O)CSC + hydroxyl radical, [OH]; 3.305
C-C: [CH2]SC + O=[C]C=CCO; 3.320
C-H: CS[CH]C(=O)C=CCO + hydrogen atom, [H]; 3.686
C-H: [CH2]SCC(=O)C=CCO + hydrogen atom, [H]; 4.101
C-C: CSC[C]=O + [CH]=CCO; 4.232
C-C: [CH]=CC(=O)CSC + [CH2]O; 4.268
O-H: CSCC(=O)C=CC[O] + hydrogen atom, [H]; 4.582
C-H: CSCC(=O)C=[C]CO + hydrogen atom, [H]; 4.628
C-H: CSCC(=O)[C]=CCO + hydrogen atom, [H]; 4.757